**Conformers, calculated (gas phase, atoms numbered as in the SMILES, hydrogens last, ±0.4 kJ/mol)**

C=C[C@@]1(O[C@H](CC)[C@@H]2Cc3ncsc3[C@@H](F)C2)S[C@]1(N)S(N)(=O)=O:

{"conformer": "1", "shape": "C1-C2-C3-O4 3°; C2-C3-O4-C5 102°; C3-O4-C5-C6 -55°; O4-C5-C6-C7 172°; O4-C5-C8-C9 61°", "delta_e_kj_per_mol": 0.00}
{"conformer": "2", "shape": "C1-C2-C3-O4 -126°; C2-C3-O4-C5 73°; C3-O4-C5-C6 -93°; O4-C5-C6-C7 138°; O4-C5-C8-C9 -177°", "delta_e_kj_per_mol": 12.25}
{"conformer": "3", "shape": "C1-C2-C3-O4 -145°; C2-C3-O4-C5 79°; C3-O4-C5-C6 -83°; O4-C5-C6-C7 -58°; O4-C5-C8-C9 176°", "delta_e_kj_per_mol": 12.78}
{"conformer": "4", "shape": "C1-C2-C3-O4 23°; C2-C3-O4-C5 56°; C3-O4-C5-C6 -162°; O4-C5-C6-C7 66°; O4-C5-C8-C9 46°", "delta_e_kj_per_mol": 17.97}
{"conformer": "5", "shape": "C1-C2-C3-O4 -115°; C2-C3-O4-C5 -38°; C3-O4-C5-C6 -76°; O4-C5-C6-C7 82°; O4-C5-C8-C9 65°", "delta_e_kj_per_mol": 28.00}

C=C[C@@]1(O[C@H](CC)[C@@H]2Cc3ncsc3[C@H](F)C2)S[C@]1(N)S(N)(=O)=O:

{"conformer": "1", "shape": "C1-C2-C3-O4 20°; C2-C3-O4-C5 61°; C3-O4-C5-C6 -170°; O4-C5-C6-C7 65°; O4-C5-C8-C9 -170°", "delta_e_kj_per_mol": 0.00}
{"conformer": "2", "shape": "C1-C2-C3-O4 -136°; C2-C3-O4-C5 78°; C3-O4-C5-C6 -134°; O4-C5-C6-C7 66°; O4-C5-C8-C9 -164°", "delta_e_kj_per_mol": 0.97}
{"conformer": "3", "shape": "C1-C2-C3-O4 4°; C2-C3-O4-C5 111°; C3-O4-C5-C6 -76°; O4-C5-C6-C7 80°; O4-C5-C8-C9 -162°", "delta_e_kj_per_mol": 3.74}
{"conformer": "4", "shape": "C1-C2-C3-O4 20°; C2-C3-O4-C5 62°; C3-O4-C5-C6 -161°; O4-C5-C6-C7 65°; O4-C5-C8-C9 -177°", "delta_e_kj_per_mol": 8.06}
{"conformer": "5", "shape": "C1-C2-C3-O4 -120°; C2-C3-O4-C5 59°; C3-O4-C5-C6 -106°; O4-C5-C6-C7 -178°; O4-C5-C8-C9 59°", "delta_e_kj_per_mol": 10.65}

C#C[C@@H]1CCCc2cc[nH]c21:

{"conformer": "1", "shape": "differs in other angles", "delta_e_kj_per_mol": 0.00}
{"conformer": "2", "shape": "differs in other angles", "delta_e_kj_per_mol": 3.72}

C[C@@H](c1cnncn1)[C@@]1([C@H](O)c2cncnn2)CCCCOCO1:

{"conformer": "1", "shape": "C1-C2-C3-C4 -132°; C1-C2-C9-C10 78°; C2-C9-C10-O11 -153°; C9-C10-O11-H32 36°; C9-C10-C12-C13 108°; hydrogen bond O11-H···O24 1.93 Å", "delta_e_kj_per_mol": 0.00}
{"conformer": "2", "shape": "C1-C2-C3-C4 47°; C1-C2-C9-C10 -166°; C2-C9-C10-O11 -57°; C9-C10-O11-H32 77°; C9-C10-C12-C13 85°; hydrogen bond O11-H···N8 1.99 Å", "delta_e_kj_per_mol": 4.79}
{"conformer": "3", "shape": "C1-C2-C3-C4 35°; C1-C2-C9-C10 84°; C2-C9-C10-O11 64°; C9-C10-O11-H32 -117°; C9-C10-C12-C13 -70°; hydrogen bond O11-H···N17 1.97 Å", "delta_e_kj_per_mol": 10.28}
{"conformer": "4", "shape": "C1-C2-C3-C4 27°; C1-C2-C9-C10 -70°; C2-C9-C10-O11 -63°; C9-C10-O11-H32 168°; C9-C10-C12-C13 80°", "delta_e_kj_per_mol": 12.47}
{"conformer": "5", "shape": "C1-C2-C3-C4 -117°; C1-C2-C9-C10 171°; C2-C9-C10-O11 73°; C9-C10-O11-H32 -127°; C9-C10-C12-C13 -63°; hydrogen bond O11-H···N17 1.95 Å", "delta_e_kj_per_mol": 17.67}

C[C@@H](c1cnncn1)[C@]1([C@@H](O)c2cncnn2)CCCCOCO1:

{"conformer": "1", "shape": "C1-C2-C3-C4 -119°; C1-C2-C9-C10 -54°; C2-C9-C10-O11 68°; C9-C10-O11-H32 76°; C9-C10-C12-C13 93°", "delta_e_kj_per_mol": 0.00}
{"conformer": "2", "shape": "C1-C2-C3-C4 48°; C1-C2-C9-C10 45°; C2-C9-C10-O11 58°; C9-C10-O11-H32 41°; C9-C10-C12-C13 -87°; hydrogen bond O11-H···O24 2.15 Å", "delta_e_kj_per_mol": 3.69}
{"conformer": "3", "shape": "C1-C2-C3-C4 36°; C1-C2-C9-C10 -67°; C2-C9-C10-O11 -65°; C9-C10-O11-H32 124°; C9-C10-C12-C13 67°; hydrogen bond O11-H···N17 1.96 Å", "delta_e_kj_per_mol": 5.36}
{"conformer": "4", "shape": "C1-C2-C3-C4 71°; C1-C2-C9-C10 -177°; C2-C9-C10-O11 -51°; C9-C10-O11-H32 116°; C9-C10-C12-C13 68°; hydrogen bond O11-H···N17 1.98 Å", "delta_e_kj_per_mol": 6.75}
{"conformer": "5", "shape": "C1-C2-C3-C4 45°; C1-C2-C9-C10 -68°; C2-C9-C10-O11 65°; C9-C10-O11-H32 37°; C9-C10-C12-C13 -88°; hydrogen bond O11-H···O24 2.09 Å", "delta_e_kj_per_mol": 9.07}

O=C(/C=C/C1CC1)OCBr:

{"conformer": "1", "shape": "O1-C2-C3-C4 -1°; C3-C4-C5-C6 -147°; O1-C2-O8-C9 0°; C2-O8-C9-Br10 178°", "delta_e_kj_per_mol": 0.00}
{"conformer": "2", "shape": "O1-C2-C3-C4 176°; C3-C4-C5-C6 -75°; O1-C2-O8-C9 -4°; C2-O8-C9-Br10 -85°", "delta_e_kj_per_mol": 1.24}
{"conformer": "3", "shape": "O1-C2-C3-C4 0°; C3-C4-C5-C6 5°; O1-C2-O8-C9 -2°; C2-O8-C9-Br10 -158°", "delta_e_kj_per_mol": 8.05}
{"conformer": "4", "shape": "O1-C2-C3-C4 -179°; C3-C4-C5-C6 -20°; O1-C2-O8-C9 0°; C2-O8-C9-Br10 -180°", "delta_e_kj_per_mol": 8.87}